Calculated heats of reaction (isolated molecules, 298.15 K, ±0.7 kcal/mol)

reaction	ΔH (kcal/mol)
OB(O)c1[nH]nnc1COc1ccccc1 + ClCl = OB(O)c1[nH]nnc1COc1ccc(Cl)cc1 + Cl	-28.8
OB(O)c1[nH]nnc1COc1ccccc1 + O[N+](=O)[O-] = O=[N+]([O-])c1ccccc1OCc1nn[nH]c1B(O)O + O	-20.2
OB(O)c1[nH]nnc1COc1ccccc1 + ClCl = OB(O)c1[nH]nnc1C(Cl)Oc1ccccc1 + Cl	-27.8
OB(O)c1[nH]nnc1COc1ccccc1 + C = COc1ccccc1 + Cc1nn[nH]c1B(O)O	11.0
OB(O)c1[nH]nnc1COc1ccccc1 + ClCl = OB(O)c1[nH]nnc1COc1cccc(Cl)c1 + Cl	-29.1
OB(O)c1[nH]nnc1COc1ccccc1 + O[N+](=O)[O-] = O=[N+]([O-])c1cccc(OCc2nn[nH]c2B(O)O)c1 + O	-25.7
[N-]=[N+]=CCOc1ccccc1 + ClCl = [N-]=[N+]=CCOc1cccc(Cl)c1 + Cl	-29.5
[N-]=[N+]=CCOc1ccccc1 + C = CC=[N+]=[N-] + COc1ccccc1	5.3
[N-]=[N+]=CCOc1ccccc1 + O[N+](=O)[O-] = [N-]=[N+]=CCOc1cccc([N+](=O)[O-])c1 + O	-30.9
[N-]=[N+]=CCOc1ccccc1 + O[N+](=O)[O-] = [N-]=[N+]=CCOc1ccc([N+](=O)[O-])cc1 + O	-31.5
[N-]=[N+]=CCOc1ccccc1 + ClCl = [N-]=[N+]=CC(Cl)Oc1ccccc1 + Cl	-30.3
[N-]=[N+]=CCOc1ccccc1 + O = OCCOc1ccccc1 + N#N	-58.7
[N-]=[N+]=CCOc1ccccc1 + C = C=[N+]=[N-] + CCOc1ccccc1	1.8
[N-]=[N+]=CCOc1ccccc1 + ClCl = [N-]=[N+]=CCOc1ccc(Cl)cc1 + Cl	-29.0
COc1ccc(C2CC2)nn1 + [H][H] = CCCc1ccc(OC)nn1	-34.8
COc1ccc(C2CC2)nn1 + O[N+](=O)[O-] = COc1nnc(C2CC2)cc1[N+](=O)[O-] + O	-21.9
COc1ccc(C2CC2)nn1 + O[N+](=O)[O-] = COc1cc([N+](=O)[O-])c(C2CC2)nn1 + O	-23.5
COc1ccc(C2CC2)nn1 + ClCl = COc1ccc(C2CC2Cl)nn1 + Cl	-28.4
COc1ccc(C2CC2)nn1 + ClCl = COc1cc(Cl)c(C2CC2)nn1 + Cl	-28.1
COc1ccc(C2CC2)nn1 + ClCl = COc1nnc(C2CC2)cc1Cl + Cl	-27.3
COc1ccc(C2CC2)nn1 + ClCl = ClCOc1ccc(C2CC2)nn1 + Cl	-28.9
COc1ccc(C2CC2)nn1 + [H][H] = COc1ccc(C(C)C)nn1	-35.9
C#CCC(C)(C)C(=O)OC + ClCl = C#CCC(C)(CCl)C(=O)OC + Cl	-28.1
C#CCC(C)(C)C(=O)OC + ClCl = C#CC(Cl)C(C)(C)C(=O)OC + Cl	-26.3
C#CCC(C)(C)C(=O)OC + [H][H] = C=CCC(C)(C)C(=O)OC	-39.8
C#CCC(C)(C)C(=O)OC + O = C#CCC(C)(C)C(=O)O + CO	5.0
C#CCC(C)(C)C(=O)OC + C = C#CCC + COC(=O)C(C)C	4.9
C#CCC(C)(C)C(=O)OC + C = C#CCC(C)C + COC(C)=O	3.5
C=Cc1cccc(C=CCC(=O)O)c1 + Br = C=Cc1cccc(C(Br)CCC(=O)O)c1	-16.2
C=Cc1cccc(C=CCC(=O)O)c1 = C=Cc1cccc(C=CC)c1 + O=C=O	-7.7
C=Cc1cccc(C=CCC(=O)O)c1 + BrBr = O=C(O)CC=Cc1cccc(C(Br)CBr)c1	-26.6
C=Cc1cccc(C=CCC(=O)O)c1 + [H][H] = C=Cc1cccc(CCCC(=O)O)c1	-27.3
C=Cc1cccc(C=CCC(=O)O)c1 + O[N+](=O)[O-] = C=Cc1cccc(C=CCC(=O)O)c1[N+](=O)[O-] + O	-25.3
C=Cc1cccc(C=CCC(=O)O)c1 + BrBr = C=Cc1cccc(C(Br)C(Br)CC(=O)O)c1	-26.1
C=Cc1cccc(C=CCC(=O)O)c1 + CO = C=Cc1cccc(C=CCC(=O)OC)c1 + O	-4.9
C=Cc1cccc(C=CCC(=O)O)c1 + ClCl = C=Cc1cc(Cl)cc(C=CCC(=O)O)c1 + Cl	-29.5
C=CC(C(F)F)S(C)=O + C = C=CC(C)S(C)=O + FCF	5.2
C=CC(C(F)F)S(C)=O + Cl = CC(Cl)C(C(F)F)S(C)=O	-14.4
C=CC(C(F)F)S(C)=O + Br = CC(Br)C(C(F)F)S(C)=O	-15.1
C=CC(C(F)F)S(C)=O + C = C=CC + CS(=O)CC(F)F	3.7
C=CC(C(F)F)S(C)=O + ClCl = C=CC(C(F)F)S(=O)CCl + Cl	-23.6
C=CC(C(F)F)S(C)=O + Cl = CS(=O)C(CCCl)C(F)F	-14.2
C=CC(C(F)F)S(C)=O + Br = CS(=O)C(CCBr)C(F)F	-16.4
C=CC(C(F)F)S(C)=O + BrBr = CS(=O)C(C(F)F)C(Br)CBr	-26.0